Electron affinities of radicals, computed (isolated molecules, 298.15 K, from a machine-learned potential, ±3 kJ/mol)

radical: anion; electron affinity (kJ/mol)
COC1C[N]NC1: COC1C[N-]NC1; 20
COC1C[N]CN1: COC1C[N-]CN1; 86
COC1C[N]CC1Cl: COC1C[N-]CC1Cl; 108
COC1C[N]CNC1: COC1C[N-]CNC1; 111
COC1CNC[N]1: COC1CNC[N-]1; 134
COC1COC(OCNc2cc(Cl)cc3c2O[C](S(C)(=O)=O)N3)O1: COC1COC(OCNc2cc(Cl)cc3c2O[C-](S(C)(=O)=O)N3)O1; 179
COC1COC(OCNc2cc(Cl)cc3c2OC(S(C)(=O)=O)[N]3)O1: COC1COC(OCNc2cc(Cl)cc3c2OC(S(C)(=O)=O)[N-]3)O1; 256
COC1COCC(C(F)(F)C(=O)OCO)C[C]1S(C)(=O)=O: COC1COCC(C(F)(F)C(=O)OCO)C[C-]1S(C)(=O)=O; 258
COC1COC(OC[N]c2cc(Cl)cc3c2OC(S(C)(=O)=O)N3)O1: COC1COC(OC[N-]c2cc(Cl)cc3c2OC(S(C)(=O)=O)N3)O1; 268
[CH2]S(=O)(=O)C1CC(C(F)(F)C(=O)OCO)COCC1OC: [CH2-]S(=O)(=O)C1CC(C(F)(F)C(=O)OCO)COCC1OC; 271
[CH2]S(=O)(=O)C1Nc2cc(Cl)cc(NCOC3OCC(OC)O3)c2O1: [CH2-]S(=O)(=O)C1Nc2cc(Cl)cc(NCOC3OCC(OC)O3)c2O1; 275